**Bond dissociation enthalpies (calculated, gas phase, 298.15 K, some bonds left out, ±0.5 kcal/mol)**

C=Cc1cccc(CCF)c1

bond  radicals formed              bond dissociation enthalpy (kcal/mol)
C-C   [CH]=C + FCCc1c[c]ccc1       115.9
C-C   C=Cc1c[c]ccc1 + [CH2]CF      103.6
C-C   [CH2]c1cccc(C=C)c1 + [CH2]F  79.9
C-F   [CH2]Cc1cccc(C=C)c1 + [F]    113.5
C-H   [CH]=Cc1cccc(CCF)c1 + [H]    110.9
C-H   C=[C]c1cccc(CCF)c1 + [H]     103.3
C-H   C=Cc1[c]ccc(CCF)c1 + [H]     112.5
C-H   C=Cc1c[c]cc(CCF)c1 + [H]     112.8
C-H   C=Cc1cc[c]c(CCF)c1 + [H]     113.0
C-H   C=Cc1cccc([CH]CF)c1 + [H]    89.9
C-H   C=Cc1cccc(C[CH]F)c1 + [H]    99.8
C-H   C=Cc1[c]c(CCF)ccc1 + [H]     112.2

BrC(CC1CCC1)c1ccco1

bond  radicals formed                bond dissociation enthalpy (kcal/mol)
C-Br  [Br] + [CH](CC1CCC1)c1ccco1    56.2
C-C   Br[CH]c1ccco1 + [CH2]C1CCC1    76.5
C-C   [CH2]C(Br)c1ccco1 + [CH]1CCC1  89.3
C-C   Br[CH]CC1CCC1 + [c]1ccco1      110.6
C-H   Br[C](CC1CCC1)c1ccco1 + [H]    84.5
C-H   BrC(C[C]1CCC1)c1ccco1 + [H]    98.4
C-H   BrC(CC1[CH]CC1)c1ccco1 + [H]   100.6
C-H   BrC(CC1C[CH]C1)c1ccco1 + [H]   100.2
C-H   BrC(CC1CCC1)c1[c]cco1 + [H]    120.2
C-H   BrC(CC1CCC1)c1c[c]co1 + [H]    120.0
C-H   BrC(CC1CCC1)c1cc[c]o1 + [H]    119.9

C=CC(=O)CC#CC

bond  radicals formed          bond dissociation enthalpy (kcal/mol)
C-C   [CH]=C + CC#CC[C]=O      95.8
C-C   C=C[C]=O + [CH2]C#CC     70.9
C-C   [CH2]C(=O)C=C + [C]#CC   117.6
C-C   [C]#CCC(=O)C=C + [CH3]   126.2
C-H   [CH]=CC(=O)CC#CC + [H]   110.8
C-H   C=[C]C(=O)CC#CC + [H]    107.9
C-H   C=CC(=O)[CH]C#CC + [H]   83.6
C-H   [CH2]C#CCC(=O)C=C + [H]  91.1

C=CC(Br)CCC(=O)O

bond  radicals formed              bond dissociation enthalpy (kcal/mol)
C-C   [CH]=C + O=C(O)CC[CH]Br      100.2
C-Br  C=C[CH]CCC(=O)O + [Br]       58.0
C-C   C=C[CH]Br + [CH2]CC(=O)O     76.8
C-C   [CH2]C(Br)C=C + [CH2]C(=O)O  84.9
C-C   [CH2]CC(Br)C=C + O=[C]O      93.9
C-O   C=CC(Br)CC[C]=O + [OH]       110.0
C-H   [CH]=CC(Br)CCC(=O)O + [H]    112.1
C-H   C=[C]C(Br)CCC(=O)O + [H]     108.0
C-H   C=C[C](Br)CCC(=O)O + [H]     85.9
C-H   C=CC(Br)[CH]CC(=O)O + [H]    97.8
C-H   C=CC(Br)C[CH]C(=O)O + [H]    95.1
O-H   C=CC(Br)CCC([O])=O + [H]     110.5

COc1ccc(-n2ccc(=O)cc2)cc1

bond  radicals formed                      bond dissociation enthalpy (kcal/mol)
C-O   [CH3] + [O]c1ccc(-n2ccc(=O)cc2)cc1   64.4
C-O   C[O] + O=c1ccn(-c2cc[c]cc2)cc1       102.5
C-N   COc1cc[c]cc1 + O=C1C=C[N]C=C1        91.0
C-H   [CH2]Oc1ccc(-n2ccc(=O)cc2)cc1 + [H]  98.0
C-H   COc1[c]cc(-n2ccc(=O)cc2)cc1 + [H]    113.0
C-H   COc1c[c]c(-n2ccc(=O)cc2)cc1 + [H]    113.6
C-H   COc1ccc(-n2[c]cc(=O)cc2)cc1 + [H]    111.9
C-H   COc1ccc(-n2c[c]c(=O)cc2)cc1 + [H]    115.7

NCC1CC(C(=O)O)CO1

bond  radicals formed               bond dissociation enthalpy (kcal/mol)
C-N   [NH2] + [CH2]C1CC(C(=O)O)CO1  89.0
C-C   [CH2]N + O=C(O)C1C[CH]OC1     81.9
C-C   NCC1C[CH]CO1 + O=[C]O         92.0
C-O   NCC1CC([C]=O)CO1 + [OH]       110.7
N-H   [NH]CC1CC(C(=O)O)CO1 + [H]    101.5
C-H   N[CH]C1CC(C(=O)O)CO1 + [H]    93.7
C-H   NC[C]1CC(C(=O)O)CO1 + [H]     94.6
C-H   NCC1[CH]C(C(=O)O)CO1 + [H]    97.7
C-H   NCC1C[C](C(=O)O)CO1 + [H]     92.2
O-H   NCC1CC(C([O])=O)CO1 + [H]     110.9
C-H   NCC1CC(C(=O)O)[CH]O1 + [H]    95.2

CSCC(=O)OCC(C)C

bond  radicals formed            bond dissociation enthalpy (kcal/mol)
C-S   [CH3] + CC(C)COC(=O)C[S]   75.3
C-S   C[S] + [CH2]C(=O)OCC(C)C   69.0
C-C   [CH2]SC + CC(C)CO[C]=O     85.1
C-O   CSC[C]=O + CC(C)C[O]       99.9
C-O   CSCC([O])=O + [CH2]C(C)C   88.0
C-C   [CH2]OC(=O)CSC + C[CH]C    89.1
C-C   C[CH]COC(=O)CSC + [CH3]    89.1
C-H   [CH2]SCC(=O)OCC(C)C + [H]  94.5
C-H   CS[CH]C(=O)OCC(C)C + [H]   86.5
C-H   CSCC(=O)O[CH]C(C)C + [H]   99.0
C-H   CSCC(=O)OC[C](C)C + [H]    97.1
C-H   [CH2]C(C)COC(=O)CSC + [H]  101.9

OCc1cnccc1C1CC1

bond  radicals formed            bond dissociation enthalpy (kcal/mol)
C-O   [OH] + [CH2]c1cnccc1C1CC1  81.6
C-C   [CH2]O + [c]1cnccc1C1CC1   98.4
C-C   OCc1[c]ccnc1 + [CH]1CC1    112.9
O-H   [O]Cc1cnccc1C1CC1 + [H]    105.9
C-H   O[CH]c1cnccc1C1CC1 + [H]   83.9
C-H   OCc1[c]nccc1C1CC1 + [H]    107.1
C-H   OCc1cn[c]cc1C1CC1 + [H]    107.3
C-H   OCc1cnc[c]c1C1CC1 + [H]    112.0
C-H   OCc1cnccc1[C]1CC1 + [H]    98.8
C-H   OCc1cnccc1C1[CH]C1 + [H]   108.3